Computed conformers (gas phase, atoms numbered as in the SMILES, hydrogens last, ±0.1 kcal/mol)

COC(=O)[C@]1(N(C)CNC(=O)c2ncns2)CCCCO1

conformer: shape | ΔE (kcal/mol)
1: C1-O2-C3-O4 1°; O2-C3-C5-N6 70°; C3-C5-N6-C7 60°; C5-N6-C8-N9 95°; N6-C8-N9-C10 -128°; C3 on C5 axial; N6 on C5 equatorial | 0.00
2: C1-O2-C3-O4 0°; O2-C3-C5-N6 -96°; C3-C5-N6-C7 62°; C5-N6-C8-N9 -153°; N6-C8-N9-C10 81°; C3 on C5 axial; N6 on C5 equatorial | 1.49
3: C1-O2-C3-O4 0°; O2-C3-C5-N6 -76°; C3-C5-N6-C7 -48°; C5-N6-C8-N9 84°; N6-C8-N9-C10 64°; C3 on C5 axial; N6 on C5 equatorial | 4.34
4: C1-O2-C3-O4 -1°; O2-C3-C5-N6 -79°; C3-C5-N6-C7 -67°; C5-N6-C8-N9 -162°; N6-C8-N9-C10 94°; C3 on C5 axial; N6 on C5 equatorial | 4.61
5: C1-O2-C3-O4 0°; O2-C3-C5-N6 66°; C3-C5-N6-C7 57°; C5-N6-C8-N9 155°; N6-C8-N9-C10 -83° | 5.10

NCc1cccc2ccc([N+](=O)[O-])cc12

1: H16-N1-C2-C3 -62°; N1-C2-C3-C4 114°; C9-C10-N11-O12 176° | 0.00
2: H16-N1-C2-C3 74°; N1-C2-C3-C4 6°; C9-C10-N11-O12 -2° | 0.35
3: H16-N1-C2-C3 -56°; N1-C2-C3-C4 103°; C9-C10-N11-O12 2° | 0.43
4: H16-N1-C2-C3 60°; N1-C2-C3-C4 0°; C9-C10-N11-O12 -180° | 0.69

CC(=O)[C@H]1CCN[C@H]1C(C)(C)CCC(=O)c1cccc2sncc12

1: C1-C2-C4-C5 129°; N7-C8-C9-C10 54°; C8-C9-C12-C13 58°; C9-C12-C13-C14 -83°; C12-C13-C14-O15 -25°; hydrogen bond N7-H···O3 2.28 Å | 0.00
2: C1-C2-C4-C5 132°; N7-C8-C9-C10 -63°; C8-C9-C12-C13 175°; C9-C12-C13-C14 -85°; C12-C13-C14-O15 -20° | 3.26
3: C1-C2-C4-C5 131°; N7-C8-C9-C10 -61°; C8-C9-C12-C13 -173°; C9-C12-C13-C14 -174°; C12-C13-C14-O15 97° | 4.05
4: C1-C2-C4-C5 130°; N7-C8-C9-C10 60°; C8-C9-C12-C13 -169°; C9-C12-C13-C14 88°; C12-C13-C14-O15 13° | 4.31
5: C1-C2-C4-C5 -43°; N7-C8-C9-C10 175°; C8-C9-C12-C13 -173°; C9-C12-C13-C14 -178°; C12-C13-C14-O15 -2° | 4.44

CC(=O)[C@H]1CCN[C@@H]1C(C)(C)CCC(=O)c1cccc2sncc12

1: C1-C2-C4-C5 172°; N7-C8-C9-C10 179°; C8-C9-C12-C13 69°; C9-C12-C13-C14 -70°; C12-C13-C14-O15 -57°; hydrogen bond N7-H···O15 2.24 Å | 0.00
2: C1-C2-C4-C5 173°; N7-C8-C9-C10 179°; C8-C9-C12-C13 49°; C9-C12-C13-C14 57°; C12-C13-C14-O15 -112° | 2.01
3: C1-C2-C4-C5 94°; N7-C8-C9-C10 64°; C8-C9-C12-C13 -162°; C9-C12-C13-C14 84°; C12-C13-C14-O15 22° | 2.38
4: C1-C2-C4-C5 172°; N7-C8-C9-C10 -56°; C8-C9-C12-C13 -54°; C9-C12-C13-C14 80°; C12-C13-C14-O15 28° | 2.52
5: C1-C2-C4-C5 -68°; N7-C8-C9-C10 -177°; C8-C9-C12-C13 -179°; C9-C12-C13-C14 -179°; C12-C13-C14-O15 -2° | 3.04